## Bond dissociation enthalpies, computed (isolated molecules, 298.15 K, ±2 kJ/mol)

### CC(C)c1cc(Br)no1

bond: radicals formed, bond dissociation enthalpy (kJ/mol)
C-C: [CH3] + C[CH]c1cc(Br)no1, 319.1
C-C: C[CH]C + Brc1c[c]on1, 462.6
C-Br: CC(C)c1c[c]no1 + [Br], 347.9
C-H: [CH2]C(C)c1cc(Br)no1 + [H], 430.7
C-H: C[C](C)c1cc(Br)no1 + [H], 353.0
C-H: CC(C)c1[c]c(Br)no1 + [H], 512.1

### CC(=O)NC1CCC(C=O)CC1

C-C: [CH3] + O=[C]NC1CCC(C=O)CC1, 369.3
C-N: C[C]=O + [NH]C1CCC(C=O)CC1, 406.2
C-N: CC([NH])=O + O=CC1CC[CH]CC1, 403.9
C-C: CC(=O)NC1CC[CH]CC1 + [CH]=O, 346.4
C-H: [CH2]C(=O)NC1CCC(C=O)CC1 + [H], 411.9
N-H: CC(=O)[N]C1CCC(C=O)CC1 + [H], 449.7
C-H: CC(=O)N[C]1CCC(C=O)CC1 + [H], 398.1
C-H: CC(=O)NC1[CH]CC(C=O)CC1 + [H], 418.1
C-H: CC(=O)NC1C[CH]C(C=O)CC1 + [H], 415.9
C-H: CC(=O)NC1CC[C](C=O)CC1 + [H], 363.5
C-H: CC(=O)NC1CCC([C]=O)CC1 + [H], 373.5

### O=CCOCC(=O)O

C-C: [CH]=O + [CH2]OCC(=O)O, 331.8
C-O: [CH2]C=O + [O]CC(=O)O, 324.3
C-O: [O]CC=O + [CH2]C(=O)O, 331.8
C-C: [CH2]OCC=O + O=[C]O, 364.5
C-O: O=[C]COCC=O + [OH], 453.6
C-H: O=[C]COCC(=O)O + [H], 370.3
C-H: O=C[CH]OCC(=O)O + [H], 354.2
C-H: O=CCO[CH]C(=O)O + [H], 365.0
O-H: [O]C(=O)COCC=O + [H], 463.8